Computed reaction enthalpies from bond strengths (isolated molecules, 298.15 K, bond dissociation enthalpies in kJ/mol, ±2 kJ/mol):

C1=C(C2CCC2)CC1 + OO -> OC1=CCC1 + OC1CCC1; broken C-C in C1=C(C2CCC2)CC1 439.1, O-O in OO 209.5; formed C-O in OC1=CCC1 475.0, C-O in OC1CCC1 408.9; ΔH 648.6 - 883.9 = -235.3 kJ/mol